**Bond lengths and angles (calculated, isolated molecules, atoms numbered as in the SMILES, hydrogens last)**

**N[C@H](CCO)O[C@]1(CO)CCC[C@@H]1C(F)F**

bond	length (Å)
N1-C2	1.460
C2-C3	1.522
C3-C4	1.520
C4-O5	1.424
C2-O6	1.407
O6-C7	1.430
C7-C8	1.532
C8-O9	1.403
C7-C10	1.532
C10-C11	1.538
C11-C12	1.549
C12-C13	1.536
C13-C14	1.508
C14-F15	1.364
C14-F16	1.368
C13-C7	1.534
N1-H17	1.014
N1-H18	1.015
C2-H19	1.095
C3-H20	1.092
C3-H21	1.094
C4-H22	1.092
C4-H23	1.090
O5-H24	0.959
C8-H25	1.095
C8-H26	1.091
O9-H27	0.970
C10-H28	1.088
C10-H29	1.091
C11-H30	1.087
C11-H31	1.089
C12-H32	1.088
C12-H33	1.088
C13-H34	1.090
C14-H35	1.085

angle	value (degrees)
N1-C2-C3	115.2
N1-C2-O6	108.0
C3-C2-O6	107.0
C2-C3-C4	114.0
C3-C4-O5	114.1
C2-O6-C7	117.2
O6-C7-C8	112.2
O6-C7-C10	113.1
O6-C7-C13	107.7
C8-C7-C10	109.7
C8-C7-C13	109.3
C10-C7-C13	104.5
C7-C8-O9	113.5
C7-C10-C11	105.0

**N[C@H](CCO)c1c(S(N)(=O)=O)ccnc1C(F)(F)F**

bond	length (Å)
N1-C2	1.457
C2-C3	1.532
C3-C4	1.512
C4-O5	1.437
C2-C6	1.528
C6:C7	1.407
C7-S8	1.795
S8-N9	1.617
S8=O10	1.426
S8=O11	1.424
C7:C12	1.387
C12:C13	1.385
C13:N14	1.328
N14:C15	1.331
C15-C16	1.523
C16-F17	1.341
C16-F18	1.344
C16-F19	1.321
C15:C6	1.408
N1-H20	1.008
N1-H21	1.012
C2-H22	1.080
C3-H23	1.092
C3-H24	1.088
C4-H25	1.091
C4-H26	1.091
O5-H27	0.958
N9-H28	1.018
N9-H29	1.008
C12-H30	1.079
C13-H31	1.081

angle	value (degrees)
N1-C2-C3	111.6
N1-C2-C6	115.4
C3-C2-C6	114.8
C2-C3-C4	109.6
C3-C4-O5	107.6
C2-C6-C7	119.5
C2-C6-C15	126.2
C7-C6-C15	114.4
C6-C7-S8	123.3
C6-C7-C12	121.3
S8-C7-C12	115.4
C7-S8-N9	107.4
C7-S8-O10	107.4
C7-S8-O11	105.9

**N[C@H](CCO)c1c[nH]nn1**

bond	length (Å)
N1-C2	1.471
C2-C3	1.523
C3-C4	1.522
C4-O5	1.411
C2-C6	1.500
C6:C7	1.372
C7:N8	1.352
N8:N9	1.338
N9:N10	1.300
N10:C6	1.366
N1-H11	1.013
N1-H12	1.015
C2-H13	1.093
C3-H14	1.093
C3-H15	1.094
C4-H16	1.097
C4-H17	1.089
O5-H18	0.967
C7-H19	1.074
N8-H20	1.004

angle	value (degrees)
N1-C2-C3	110.3
N1-C2-C6	112.1
C3-C2-C6	112.0
C2-C3-C4	113.1
C3-C4-O5	113.1
C2-C6-C7	131.5
C2-C6-N10	120.5
C7-C6-N10	107.9
C6-C7-N8	104.0
C7-N8-N9	111.6
N8-N9-N10	106.9
N9-N10-C6	109.6

**N[C@H](CCc1ccnnn1)c1ncc[nH]1**

bond	length (Å)
N1-C2	1.458
C2-C3	1.531
C3-C4	1.533
C4-C5	1.497
C5:C6	1.388
C6:C7	1.376
C7:N8	1.340
N8:N9	1.314
N9:N10	1.326
C2-C11	1.505
C11:N12	1.315
N12:C13	1.377
C13:C14	1.366
C14:N15	1.374
N10:C5	1.341
N15:C11	1.358
N1-H16	1.012
N1-H17	1.015
C2-H18	1.092
C3-H19	1.091
C3-H20	1.092
C4-H21	1.090
C4-H22	1.089
C6-H23	1.080
C7-H24	1.081
C13-H25	1.075
C14-H26	1.074
N15-H27	1.013

angle	value (degrees)
N1-C2-C3	107.7
N1-C2-C11	112.7
C3-C2-C11	111.3
C2-C3-C4	114.9
C3-C4-C5	112.0
C4-C5-C6	122.8
C4-C5-N10	117.3
C6-C5-N10	119.9
C5-C6-C7	116.1
C6-C7-N8	122.3
C7-N8-N9	119.2
N8-N9-N10	121.5
N9-N10-C5	121.0
C2-C11-N12	124.5